Proton affinities of C=CC1NC(=O)NC1=O, calculated (gas phase, 298.15 K, ±0.5 kcal/mol)

ion formed	atom	proton affinity (kcal/mol)
C=CC1NC(=[OH+])NC1=O	O	199.4
C=CC1NC(=O)NC1=[OH+]	O	197.0